Conformers of O=S(=O)(c1cnn(CO)n1)c1nccs1, computed (gas phase, atoms numbered as in the SMILES, hydrogens last, machine-learned potential, ±0.1 kcal/mol):

conformer: shape | relative energy (kcal/mol)
1: O1-S2-C4-C5 -140°; N6-N7-C8-O9 -74°; N7-C8-O9-H19 69°; O1-S2-C11-N12 -178° | 0.00
2: O1-S2-C4-C5 -144°; N6-N7-C8-O9 95°; N7-C8-O9-H19 69°; O1-S2-C11-N12 -179° | 0.12
3: O1-S2-C4-C5 -142°; N6-N7-C8-O9 -100°; N7-C8-O9-H19 -71°; O1-S2-C11-N12 -178° | 0.22
4: O1-S2-C4-C5 -13°; N6-N7-C8-O9 -103°; N7-C8-O9-H19 -71°; O1-S2-C11-N12 47° | 0.24